Isomers (computed, gas phase, 298.15 K)

C9H15N (±0.2 kcal/mol)

| isomer | relative enthalpy (kcal/mol) |
| --- | --- |
| C#CC/N=C/CC(C)(C)C | 0.0 |
| C#CC/N=C\CC(C)(C)C | 3.0 |

C10H15N (±0.5 kcal/mol)

| isomer | relative enthalpy (kcal/mol) |
| --- | --- |
| C=C(C)/N=C/C=C/C1CCC1 | 0.0 |
| C#CC/N=C/C=C/C(C)(C)C | 12.3 |
| CC#C/C=C/N(C)CC1CC1 | 25.3 |

C7H9NO (±0.19 kcal/mol)

| isomer | relative enthalpy (kcal/mol) |
| --- | --- |
| N#C[C@@H]1CC[C@H]1[C@@H]1CO1 | 0.0 |
| N#C[C@@H]1CC[C@H]1[C@H]1CO1 | 0.3 |
| N#C[C@@H]1CC[C@@H]1[C@@H]1CO1 | 2.0 |
| N#C[C@@H]1CC[C@@H]1[C@H]1CO1 | 2.3 |

C8H8F2O3 (±0.6 kcal/mol)

| isomer | relative enthalpy (kcal/mol) |
| --- | --- |
| O=C(O)[C@@H](Cc1ccco1)C(F)F | 0.0 |
| O=C(CC(F)F)OCc1ccco1 | 10.0 |
| O=C(Cc1ccco1)[C@@H](O)C(F)F | 19.6 |
| CC#CCC(=O)OC(=O)CC(F)F | 27.3 |